Heats of reaction (computed, gas phase, 298.15 K, ±0.6 kcal/mol)

reaction: type | ΔH (kcal/mol) | ΔG (kcal/mol)
CS(=O)C1=NCCO1 + chlorine (ClCl) → CS(=O)C1=NCC(Cl)O1 + hydrogen chloride (Cl): chlorination of a saturated carbon | -30.8 | -29.9
CS(=O)C1=NCCO1 + hydrogen ([H][H]) → CS(=O)C1NCCO1: hydrogenation of the C=N bond | -20.6 | -11.3
CS(=O)C1=NCCO1 + chlorine (ClCl) → O=S(CCl)C1=NCCO1 + hydrogen chloride (Cl): chlorination of a saturated carbon | -24.4 | -24.0
ClC1=NCCO1 + chlorine (ClCl) → ClC1=NC(Cl)CO1 + hydrogen chloride (Cl): chlorination of a saturated carbon | -29.9 | -28.9
ClC1=NCCO1 + chlorine (ClCl) → ClC1=NCC(Cl)O1 + hydrogen chloride (Cl): chlorination of a saturated carbon | -30.8 | -29.8
ClC1=NCCO1 + hydrogen ([H][H]) → ClC1NCCO1: hydrogenation of the C=N bond | -19.9 | -10.9
FC(F)(F)C1=NCCO1 + hydrogen ([H][H]) → FC(F)(F)C1NCCO1: hydrogenation of the C=N bond | -18.2 | -8.7
FC(F)(F)C1=NCCO1 + chlorine (ClCl) → FC(F)(F)C1=NC(Cl)CO1 + hydrogen chloride (Cl): chlorination of a saturated carbon | -28.9 | -27.8
FC(F)(F)C1=NCCO1 + chlorine (ClCl) → FC(F)(F)C1=NCC(Cl)O1 + hydrogen chloride (Cl): chlorination of a saturated carbon | -30.4 | -29.2
FC(F)(F)C1=NCCO1 + methane (C) → CC1=NCCO1 + fluoroform (FC(F)F): exchange of groups with methane | -4.4 | -6.0
FCC1=NCCO1 + chlorine (ClCl) → FCC1=NC(Cl)CO1 + hydrogen chloride (Cl): chlorination of a saturated carbon | -30.4 | -29.7
FCC1=NCCO1 + hydrogen ([H][H]) → FCC1NCCO1: hydrogenation of the C=N bond | -13.9 | -4.7
FCC1=NCCO1 + chlorine (ClCl) → FCC1=NCC(Cl)O1 + hydrogen chloride (Cl): chlorination of a saturated carbon | -31.4 | -30.7
FCC1=NCCO1 + methane (C) → CC1=NCCO1 + fluoromethane (CF): exchange of groups with methane | 0.1 | -1.3